Enthalpies of isomers (calculated, gas phase, 298.15 K, ±0.3 kcal/mol)

**C12H13NO4**

isomer: relative enthalpy (kcal/mol)
- COc1ccc([C@H]2CC[C@@H]([N+](=O)[O-])C2=O)cc1: 0.0
- COc1ccc([C@H]2CC[C@H]([N+](=O)[O-])C2=O)cc1: 0.3

**C12H14N2O2**

- OCC[C@H]1OCC[C@@H]1C#Cc1ccncn1: 0.0
- OCC[C@H]1OCC[C@H]1C#Cc1ccncn1: 1.9

**C7H7NO4**

- COC(=O)[C@H]1C(=O)OC[C@@H]1C#N: 0.0
- COC(=O)[C@H]1C(=O)OC[C@H]1C#N: 1.4